**Computed electron affinities of radicals (isolated molecules, 298.15 K, machine-learned potential, ±1.9 kJ/mol)**

radical: anion; electron affinity (kJ/mol)
C=CCC[CH]S(C)=O: C=CCC[CH-]S(C)=O; 153.0
[CH2]S(=O)CCCC=C: C=CCCCS([CH2-])=O; 173.3